## Reaction enthalpies from bond strengths (computed, gas phase, 298.15 K, bond dissociation enthalpies in kcal/mol, ±0.5 kcal/mol)

Nc1ccc(CO)cc1 + hydrogen chloride (Cl) → Nc1ccc(CCl)cc1 + water (O); broken C-O in Nc1ccc(CO)cc1 80.8, Cl-H in hydrogen chloride (Cl) 103.0; formed C-Cl in Nc1ccc(CCl)cc1 71.4, O-H in water (O) 118.6; ΔH 183.8 - 190.0 = -6.2 kcal/mol